## Reaction enthalpies from bond strengths (calculated, gas phase, 298.15 K, bond dissociation enthalpies in kJ/mol, machine-learned potential, ±2 kJ/mol)

C#CCCC(=O)NO + C → C#CCCC(C)=O + NO
Broken: C-N in C#CCCC(=O)NO 329, C-H in C 438
Formed: C-C in C#CCCC(C)=O 355, N-H in NO 355
ΔH = 767 - 710 = 57 kJ/mol

CSC1COC(O)C1 + O → OO + CSC1CCOC1
Broken: O-C in CSC1COC(O)C1 414, O-H in O 496
Formed: O-O in OO 210, C-H in CSC1CCOC1 394
ΔH = 910 - 604 = 306 kJ/mol

NC(=O)CON=O + C → CCC(N)=O + O=NO
Broken: C-O in NC(=O)CON=O 234, C-H in C 438
Formed: C-C in CCC(N)=O 362, O-H in O=NO 330
ΔH = 672 - 692 = -20 kJ/mol

COP(=O)(OC)OCS + C → CS + COP(=O)(OC)OC
Broken: S-C in COP(=O)(OC)OCS 316, C-H in C 438
Formed: S-C in CS 311, C-H in COP(=O)(OC)OC 418
ΔH = 754 - 729 = 25 kJ/mol

CCC(O)=CC(C)=O + Br → CC(=O)C=C(O)CBr + C
Broken: C-C in CCC(O)=CC(C)=O 329, Br-H in Br 365
Formed: C-Br in CC(=O)C=C(O)CBr 237, C-H in C 438
ΔH = 694 - 675 = 19 kJ/mol